Computed geometry (isolated molecules, Å, at the energy minimum)

O=CN(CCC(=O)O)CC(F)(F)F, C6H8F3NO3:

21
C6H8F3NO3
H -3.980 1.075 -0.082
H 0.226 -0.979 1.507
H 1.253 1.387 0.303
H -0.827 2.517 0.817
H 0.355 1.566 -1.200
O 0.157 -2.063 -1.984
C 0.720 -1.283 0.585
C 0.363 1.064 -0.234
C 2.199 -1.401 0.882
N 0.440 -0.364 -0.487
C 0.164 -0.880 -1.726
H 0.366 -2.269 0.291
F 2.901 -1.769 -0.184
O -2.180 1.239 -1.467
C -0.881 1.460 0.547
O -3.225 1.161 0.514
H -0.974 0.910 1.482
F 2.401 -2.304 1.846
C -2.134 1.271 -0.265
H -0.059 -0.099 -2.461
F 2.714 -0.238 1.315

Rotational constants (GHz): 1.378, 0.435, 0.382

O=CN(CCC(=O)O)C[C@@H]1CO1, C7H11NO4:

23
C7H11NO4
O -0.494 -0.334 2.774
C -0.923 0.583 2.121
H -2.039 -0.812 -3.230
C 1.241 0.807 0.879
H -2.634 0.423 2.843
C 1.449 -1.626 0.662
H 1.737 0.578 1.820
O -1.533 0.257 -1.462
O -2.200 0.998 2.199
H -0.009 2.406 1.602
H -0.728 0.459 -3.419
N 1.186 -0.416 0.105
H -0.704 1.541 0.243
C -0.125 1.415 1.157
H -0.851 -1.738 -1.212
H 1.539 -1.072 -1.826
O 1.410 -2.674 0.044
C -1.243 -0.241 -2.773
C -0.548 -0.776 -1.606
H 1.856 1.534 0.346
H 1.046 0.631 -1.681
H 1.697 -1.564 1.728
C 0.870 -0.380 -1.313

Rotational constants (GHz): 1.081, 0.781, 0.566

O=CN(CCC(=O)O)Cc1ccc([N+](=O)[O-])cc1, C11H12N2O5:

30
C11H12N2O5
N -1.690 0.065 -0.298
H -0.247 -1.416 -0.235
C -1.879 -2.114 -1.460
H 1.900 0.672 -1.271
C 0.486 1.052 0.292
O 4.920 0.842 2.399
H -1.743 -1.778 0.641
C 0.309 1.241 1.664
O 3.608 1.210 4.083
H -1.754 -3.188 -1.306
C 2.869 0.833 0.636
H -0.356 0.920 -1.662
C -0.700 1.070 -0.640
H -3.122 1.494 0.039
C -2.952 0.407 0.057
H -1.196 2.040 -0.587
O -0.188 -1.100 -2.852
N 3.818 1.028 2.893
C 1.767 0.841 -0.211
O -1.802 -2.318 -3.807
C 2.660 1.034 1.989
H -0.687 1.390 2.061
C -1.187 -1.768 -2.747
C 1.395 1.236 2.525
C -1.332 -1.346 -0.269
H 3.870 0.672 0.268
O -3.818 -0.390 0.362
H -2.950 -1.941 -1.566
H -1.284 -2.074 -4.585
H 1.283 1.386 3.587

Rotational constants (GHz): 0.813, 0.191, 0.167

O=CN(CCCO)CC(F)(F)F, C6H10F3NO2:

22
C6H10F3NO2
C -0.408 -0.340 1.059
H -1.151 -0.953 1.565
C -0.510 0.588 -1.276
H 0.211 1.321 -0.919
H 2.100 -0.316 -0.246
O -0.822 -2.783 -0.154
H 2.043 1.750 1.654
H -0.617 0.704 1.273
C -1.850 1.279 -1.432
H -0.211 0.258 -2.270
C -0.765 -1.793 -0.852
H 1.125 -1.796 1.441
H 1.048 -0.488 2.615
N -0.567 -0.535 -0.378
H 3.067 -0.265 1.220
F -2.308 1.759 -0.272
F -1.743 2.305 -2.282
C 2.094 -0.005 0.798
H -0.864 -1.828 -1.947
F -2.778 0.448 -1.913
C 0.986 -0.719 1.548
O 1.921 1.409 0.767

Rotational constants (GHz): 1.187, 0.649, 0.488

O=CN(CCCO)C[C@@H]1CO1, C7H13NO3:

24
C7H13NO3
C -0.031 -1.354 -0.520
C -1.812 -0.364 0.808
C -0.089 -1.367 -2.021
H 1.384 2.409 0.659
H -0.924 1.840 -0.025
H 1.017 -1.367 -0.211
C 0.962 -2.017 -2.801
O 0.907 -0.592 -2.695
H 0.282 1.173 -1.130
H -1.079 -1.282 -2.455
H 1.290 1.710 3.000
H -0.506 -2.257 -0.133
H 0.146 0.428 2.623
H -1.374 1.960 2.212
O -2.407 0.534 1.384
H 1.794 -2.478 -2.284
H -2.154 -1.408 0.856
H 0.730 -2.412 -3.780
C -0.116 1.118 -0.119
N -0.702 -0.209 0.058
O -0.562 2.370 2.537
C 0.473 1.433 2.334
C 0.976 1.426 0.898
H 1.794 0.705 0.803

Rotational constants (GHz): 2.142, 0.606, 0.519

O=CN(CCCl)CCC(=O)O, C6H10ClNO3:

21
C6H10ClNO3
O 1.195 -1.947 0.752
Cl 0.488 3.018 -2.047
H 1.416 1.905 0.461
C -1.074 1.589 0.652
H -1.692 -0.172 -1.134
H 1.788 0.242 -0.007
C -1.158 -1.508 0.445
H 0.547 -3.245 2.493
H -0.574 2.490 1.033
O -0.280 -2.887 2.145
H 2.467 1.784 -1.782
C 0.052 -2.107 1.101
C -0.794 -0.455 -0.588
C 1.415 1.549 -1.649
H 1.128 0.790 -2.372
H -0.064 -0.857 -1.288
O -2.263 1.379 0.800
H -1.716 -2.323 -0.021
N -0.226 0.737 0.022
C 1.151 1.100 -0.224
H -1.808 -1.081 1.206

Rotational constants (GHz): 1.717, 0.500, 0.423